Geometry of CO/C(=N\c1nnoc1[N+](=O)[O-])c1nc(CCO)c2ncoc2n1, C11H9N7O6, computed (isolated molecules, Å, at the energy minimum):

Rotational constants (GHz): 0.439, 0.141, 0.125

33
CO/C(=N\c1nnoc1[N+](=O)[O-])c1nc(CCO)c2ncoc2n1
C 0.412 -0.177 3.047
C -1.500 3.303 1.890
H 0.232 -1.573 -3.804
N 0.055 -0.491 -0.909
C 3.161 -3.535 -1.042
C -0.540 3.097 0.946
N 2.202 -3.335 -1.876
O 0.490 1.034 2.273
C 0.771 -0.222 0.185
C 0.343 0.988 0.952
H -2.235 -1.283 -3.888
C 2.178 -1.857 -0.161
H -2.287 -1.163 -2.129
N -2.346 2.397 2.603
O 3.230 -2.690 0.034
H -0.352 -0.836 2.642
N -0.716 5.237 1.266
H 0.119 0.144 4.040
O -1.649 4.603 2.123
N -0.105 4.362 0.602
N 1.849 -0.869 0.640
C -1.671 -0.970 -3.011
O -3.033 2.853 3.500
H -1.053 0.715 -2.327
O -1.422 0.410 -3.164
C 0.414 -1.506 -1.704
N -0.076 1.987 0.279
O -2.306 1.225 2.245
H 3.924 -4.292 -1.089
C 1.537 -2.239 -1.330
C -0.390 -1.788 -2.933
H 1.376 -0.672 3.068
H -0.612 -2.857 -2.966